**Calculated tautomers (isolated molecules, 298.15 K, ±0.02 eV)**

| tautomer A | tautomer B | ΔH (A to B) (eV) | ΔG (A to B) (eV) |
| --- | --- | --- | --- |
| O=C(O)C(=O)CC(=O)C(=O)O | O=C(O)C(=O)C=C(O)C(=O)O | -0.025 | -0.032 |
| C=CCC(=O)NCC(N)=O | C=CCC(=O)NCC(=N)O | 0.586 | 0.600 |
| C=CCC(=O)NCC(N)=O | C=CCC(O)=NCC(N)=O | 0.577 | 0.583 |
| C=CCC(=O)NCC(N)=O | C=CC=C(O)NCC(N)=O | 0.876 | 0.862 |
| C=CCC(=O)NCC(N)=O | C=CCC(O)=NC=C(N)O | 1.356 | 1.359 |
| C=CC(OC=Cc1ccc([N+](=O)[O-])cc1)C(N)=O | C=CC(OC=Cc1ccc([N+](=O)[O-])cc1)C(=N)O | 0.599 | 0.597 |
| C=CC(OC=Cc1ccc([N+](=O)[O-])cc1)C(N)=O | C=CC(OC=Cc1ccc([N+](=O)[O-])cc1)=C(N)O | 0.788 | 0.787 |
| CCc1cccc(NC(C)=O)c1 | CCc1cccc(N=C(C)O)c1 | 0.456 | 0.475 |
| CCc1cccc(NC(C)=O)c1 | C=C(O)Nc1cccc(CC)c1 | 1.047 | 1.069 |
| C=Cc1cc(C2CC2)[nH]n1 | CC=C1C=C(C2CC2)N=N1 | 0.835 | 0.821 |
| C=Cc1cc(C2CC2)[nH]n1 | C=Cc1cc(C2CC2)n[nH]1 | -0.004 | -0.009 |
| CSCC(C)COC(C)=O | C=C(O)OCC(C)CSC | 1.116 | 1.144 |